**Geometry (computed, isolated molecules, Å, at the energy minimum)**

25
C10H12N2O
N -0.6150 1.8068 -0.1211
N 0.2299 0.5017 -2.2301
C 0.2922 -0.2258 -0.9951
H -0.2807 -1.1548 -1.0554
C -0.4184 -1.1562 4.0335
C 0.6391 0.8505 -4.5940
C 0.5626 -1.5576 3.1351
H -0.1501 1.4330 -2.1834
O 1.2453 -1.1335 -3.3970
C -0.2385 0.6147 0.1365
H -2.0341 1.0969 2.0910
C 0.6171 -0.9991 1.8630
H 1.3882 -1.3204 1.1778
C 0.7401 -0.0220 -3.3678
H -0.9315 2.2813 0.7214
H -2.1260 0.1100 4.3415
C -0.3006 -0.0187 1.4804
H 1.6379 0.9975 -4.9981
H 0.0502 0.3275 -5.3440
H 0.1849 1.8172 -4.3890
H -0.4629 -1.5948 5.0199
C -1.2905 0.3689 2.3874
C -1.3497 -0.1945 3.6543
H 1.3232 -0.5230 -0.7888
H 1.2874 -2.3058 3.4219
SMILES: CC(=O)NCC(=N)c1ccccc1

12
C4HF4NOS
C 1.9289 -0.5451 -1.4357
F -1.1360 0.2610 2.1656
F -2.3832 0.4338 0.4288
C -1.4054 1.0280 1.1107
O -0.3123 1.2547 0.3483
F 2.9973 -0.5418 -2.2001
C 0.0174 -1.1385 -0.1288
N 1.4158 0.5300 -0.9599
H -0.7842 -1.6235 0.3961
S 1.1713 -2.0345 -1.0448
F -1.8355 2.1952 1.5355
C 0.3258 0.1808 -0.2156
SMILES: Fc1nc(OC(F)(F)F)cs1